**Calculated acidities of COC(=O)c1cc2ccc(C(C)=O)cc2o1 (isolated molecules, 298.15 K, ±3 kJ/mol)**

{"ion_formed": "[CH2-]C(=O)c1ccc2cc(C(=O)OC)oc2c1", "atom": "C", "deprotonation_enthalpy_kj_per_mol": 1494.5}